Reaction thermochemistry (computed, gas phase, 298.15 K, ±3 kJ/mol):

reaction: type | ΔH (kJ/mol)
CSc1n[nH]c(N)c1Cl + hydrogen chloride, Cl -> CSc1cc(N)[nH]n1 + chlorine, ClCl: reverse of the chlorination of the aromatic ring | 113.7
CS(=O)c1cc(N)[nH]n1 + water, O -> CSc1cc(N)[nH]n1 + hydrogen peroxide, OO: reverse of the oxidation of the sulfur atom with hydrogen peroxide | 203.9
Nc1cc(SCCl)n[nH]1 + hydrogen chloride, Cl -> CSc1cc(N)[nH]n1 + chlorine, ClCl: reverse of the chlorination of a saturated carbon | 109.5
CSc1n[nH]c(N)c1[N+](=O)[O-] + water, O -> CSc1cc(N)[nH]n1 + nitric acid, O[N+](=O)[O-]: reverse of the nitration of the aromatic ring with nitric acid | 141.8
CC(=S)N(C)CCl + hydrogen chloride, Cl -> CC(=S)N(C)C + chlorine, ClCl: reverse of the chlorination of a saturated carbon | 125.9
CN(C)C(=S)CCl + hydrogen chloride, Cl -> CC(=S)N(C)C + chlorine, ClCl: reverse of the chlorination of a saturated carbon | 108.6
ethane, CC + CN(C)C=S -> CC(=S)N(C)C + methane, C: reverse of the exchange of groups with methane | -19.2
CC(CC(O)Cl)CC1CC1 + hydrogen chloride, Cl -> CC(CCO)CC1CC1 + chlorine, ClCl: reverse of the chlorination of a saturated carbon | 146.7
CC(CCO)CC1(Cl)CC1 + hydrogen chloride, Cl -> CC(CCO)CC1CC1 + chlorine, ClCl: reverse of the chlorination of a saturated carbon | 127.9
CC(CC=O)CC1CC1 + hydrogen, [H][H] -> CC(CCO)CC1CC1: reverse of the loss of hydrogen from the alcohol | -65.2
C=CC(C)CC1CC1 + water, O -> CC(CCO)CC1CC1: reverse of the loss of water | -30.6